## Calculated reaction thermochemistry (isolated molecules, 298.15 K, ±0.03 eV)

reaction: type, heat of reaction (eV)
C1OC1C1CC1C1CO1 + ClCl = ClC1(C2CO2)CC1C1CO1 + Cl: chlorination of a saturated carbon, -1.215
C1OC1C1CC1C1CO1 + O = OCC(O)C1CC1C1CO1: opening of the epoxide with water, -1.020
C1OC1C1CC1C1CO1 + [H][H] = C(CC1CO1)CC1CO1: opening of the three-membered ring with hydrogen, -1.458
C1OC1C1CC1C1CO1 + ClCl = ClC1C(C2CO2)C1C1CO1 + Cl: chlorination of a saturated carbon, -1.142